Computed geometry and vibrations (gas phase, Å, at the energy minimum)

O=C/C=C\[C@@H]([SiH3])C=O, C5H8O2Si

Frequencies (harmonic, cm-1): 65, 88, 108, 136, 164, 200, 229, 269, 396, 421, 565, 626, 660, 712, 794, 828, 924, 949, 957, 963, 966, 1004, 1022, 1033, 1103, 1122, 1244, 1293, 1416, 1427, 1451, 1646, 1738, 1762, 2257, 2270, 2300, 2940, 2955, 3083, 3169, 3188
Zero-point energy: 301.7 kJ/mol
Entropy at 298.15 K (vibrations below 60 cm^-1 counted as 60): 405.2 J/(mol K)
Rotational constants (GHz): 2.443, 1.188, 0.942

16
O=C/C=C\[C@@H]([SiH3])C=O C5H8O2Si
C 0.536 1.518 -1.028
C -0.802 2.120 -0.991
C 0.934 0.476 -0.277
H -1.620 -2.424 0.738
H 0.354 -1.268 2.654
H 0.150 -2.515 -0.894
H -1.719 -1.016 -1.232
H -0.678 0.326 1.146
C 0.113 -0.279 0.701
H 1.247 1.979 -1.701
H -0.929 3.020 -1.615
H 1.953 0.122 -0.380
O -1.740 1.701 -0.339
C 0.927 -0.948 1.767
Si -0.838 -1.641 -0.237
O 2.112 -1.172 1.689

O=CC/C=C\C(F)F, C5H6F2O

Frequencies (harmonic, cm-1): 68, 90, 124, 180, 217, 324, 344, 483, 568, 624, 714, 743, 848, 859, 972, 996, 1031, 1046, 1113, 1155, 1237, 1254, 1358, 1365, 1404, 1418, 1446, 1463, 1715, 1787, 2939, 3049, 3087, 3118, 3174, 3199
Zero-point energy: 272.2 kJ/mol
Entropy at 298.15 K (vibrations below 60 cm^-1 counted as 60): 374.3 J/(mol K)
Rotational constants (GHz): 3.523, 1.433, 1.270

14
O=CC/C=C\C(F)F C5H6F2O
H 0.841 -1.757 -1.485
C 0.878 0.268 -0.780
H 1.492 0.511 -1.637
C -0.282 1.167 1.269
C 0.566 1.269 0.043
H -1.363 -2.436 -0.672
C -1.057 -1.376 -0.655
H 0.918 2.269 -0.170
H 0.812 -1.625 0.252
O -1.884 -0.501 -0.623
F -0.128 -0.042 1.880
F 0.113 2.112 2.165
C 0.438 -1.161 -0.664
H -1.344 1.304 1.077

O=CC/C=C\CCl, C5H7ClO

Frequencies (harmonic, cm-1): 37, 45, 80, 177, 274, 317, 478, 504, 567, 705, 792, 819, 922, 969, 997, 1035, 1060, 1105, 1185, 1236, 1272, 1294, 1299, 1419, 1428, 1480, 1513, 1699, 1776, 2936, 3061, 3103, 3126, 3163, 3172, 3189
Zero-point energy: 288.5 kJ/mol
Entropy at 298.15 K (vibrations below 60 cm^-1 counted as 60): 378.4 J/(mol K)
Rotational constants (GHz): 4.029, 1.050, 0.928

14
O=CC/C=C\CCl C5H7ClO
H -1.149 2.377 -0.586
H 2.519 -0.389 0.240
H -1.261 0.320 1.771
Cl 1.796 -2.614 0.169
C -1.271 0.162 -0.447
H -0.994 -0.663 -1.101
H -2.358 0.188 -0.357
H 0.936 -0.498 2.172
H 1.195 -0.607 -0.909
C 0.585 -0.415 1.152
C 1.541 -0.836 0.092
O -0.076 1.501 -2.039
C -0.807 1.450 -1.080
C -0.656 0.024 0.923

O=CC/C=C\Cl, C4H5ClO

Frequencies (harmonic, cm-1): 16, 138, 145, 223, 402, 564, 662, 724, 756, 766, 929, 948, 1045, 1077, 1214, 1229, 1318, 1381, 1420, 1439, 1680, 1786, 2942, 3023, 3050, 3192, 3235
Zero-point energy: 211.2 kJ/mol
Entropy at 298.15 K (vibrations below 60 cm^-1 counted as 60): 345.1 J/(mol K)
Rotational constants (GHz): 10.998, 1.187, 1.079

11
O=CC/C=C\Cl C4H5ClO
Cl 1.856 -2.083 0.562
H 0.630 0.612 1.206
C -1.187 1.377 0.452
H -1.549 1.810 1.400
H 1.465 -1.717 -1.753
C -0.208 0.244 0.606
C 1.135 -1.315 -0.809
C 0.258 -0.324 -0.692
O -1.573 1.811 -0.605
H -0.148 0.104 -1.599
H -0.680 -0.519 1.232

O=CC/C=C/F, C4H5FO

Frequencies (harmonic, cm-1): 72, 140, 164, 301, 317, 509, 706, 721, 839, 908, 937, 1020, 1131, 1154, 1230, 1282, 1342, 1374, 1418, 1455, 1738, 1788, 2930, 3016, 3065, 3206, 3208
Zero-point energy: 215.2 kJ/mol
Entropy at 298.15 K (vibrations below 60 cm^-1 counted as 60): 336.6 J/(mol K)
Rotational constants (GHz): 10.315, 1.635, 1.475

11
O=CC/C=C/F C4H5FO
H -0.840 0.640 1.027
H -2.106 -0.033 -0.949
C 0.050 0.055 0.781
C 1.243 0.974 0.855
H 0.164 -0.663 1.600
C -1.214 -0.575 -1.232
C -0.093 -0.637 -0.532
H 0.747 -1.194 -0.923
H 1.355 1.515 1.812
F -1.349 -1.206 -2.407
O 2.044 1.123 -0.032

O=CC/C=C\F, C4H5FO

Frequencies (harmonic, cm-1): 33, 143, 193, 231, 427, 640, 709, 746, 782, 903, 926, 1028, 1034, 1132, 1228, 1266, 1337, 1409, 1426, 1458, 1733, 1786, 2935, 3016, 3084, 3212, 3240
Zero-point energy: 215.7 kJ/mol
Entropy at 298.15 K (vibrations below 60 cm^-1 counted as 60): 335.1 J/(mol K)
Rotational constants (GHz): 10.428, 1.759, 1.622

11
O=CC/C=C\F C4H5FO
C 0.353 -0.539 0.530
H 0.778 1.490 -0.036
H 0.023 -0.578 1.557
H 1.182 -2.513 0.596
C -1.305 1.256 -0.020
H 0.177 0.503 -1.338
F 1.402 -1.662 -1.223
O -2.083 0.832 0.797
H -1.566 2.130 -0.643
C 0.970 -1.608 0.051
C 0.068 0.688 -0.269